# Calculated proton affinities (gas phase, 298.15 K, from a machine-learned potential, ±0.02 eV)

## C#Cc1cnccc1O

| ion formed | atom | proton affinity (eV) |
| --- | --- | --- |
| C#Cc1c[nH+]ccc1O | N | 9.735 |
| C#Cc1cnccc1[OH2+] | O | 7.368 |

## C=Cc1ccncc1C

| ion formed | atom | proton affinity (eV) |
| --- | --- | --- |
| C=Cc1cc[nH+]cc1C | N | 9.939 |

## C=Cc1cnccc1C

| ion formed | atom | proton affinity (eV) |
| --- | --- | --- |
| C=Cc1c[nH+]ccc1C | N | 9.903 |

## C=Cc1cnccc1F

| ion formed | atom | proton affinity (eV) |
| --- | --- | --- |
| C=Cc1c[nH+]ccc1F | N | 9.585 |

## CCc1ccncc1F

| ion formed | atom | proton affinity (eV) |
| --- | --- | --- |
| CCc1cc[nH+]cc1F | N | 9.606 |

## CCc1ccncc1N

| ion formed | atom | proton affinity (eV) |
| --- | --- | --- |
| CCc1cc[nH+]cc1N | N | 10.091 |
| CCc1ccncc1[NH3+] | N | 8.971 |

## CCc1ccncc1O

| ion formed | atom | proton affinity (eV) |
| --- | --- | --- |
| CCc1cc[nH+]cc1O | N | 9.852 |
| CCc1ccncc1[OH2+] | O | 7.553 |

## CCc1cnccc1C

| ion formed | atom | proton affinity (eV) |
| --- | --- | --- |
| CCc1c[nH+]ccc1C | N | 9.995 |

## COc1ccncc1C

| ion formed | atom | proton affinity (eV) |
| --- | --- | --- |
| COc1cc[nH+]cc1C | N | 10.093 |
| C[OH+]c1ccncc1C | O | 7.805 |

## COc1ccncc1F

| ion formed | atom | proton affinity (eV) |
| --- | --- | --- |
| COc1cc[nH+]cc1F | N | 9.716 |
| C[OH+]c1ccncc1F | O | 7.615 |

## COc1ccncc1N

| ion formed | atom | proton affinity (eV) |
| --- | --- | --- |
| COc1cc[nH+]cc1N | N | 10.188 |
| COc1ccncc1[NH3+] | N | 9.130 |

## COc1cnccc1C

| ion formed | atom | proton affinity (eV) |
| --- | --- | --- |
| COc1c[nH+]ccc1C | N | 9.948 |
| C[OH+]c1cnccc1C | O | 7.921 |